# Conformers, calculated (isolated molecules, atoms numbered as in the SMILES, hydrogens last, from a machine-learned potential, ±0.4 kJ/mol)

## CC(C)(CBr)c1c[nH]c([N+](=O)[O-])c1O

conformer,shape,energy above the lowest (kJ/mol)
1,C1-C2-C4-Br5 63°; C1-C2-C6-C7 1°; N8-C9-N10-O11 180°; C9-C13-O14-H25 0°; hydrogen bond O14-H···O11 1.94 Å,0.0
2,C1-C2-C4-Br5 -62°; C1-C2-C6-C7 -1°; N8-C9-N10-O11 0°; C9-C13-O14-H25 0°; hydrogen bond O14-H···O12 1.94 Å,2.7
3,C1-C2-C4-Br5 64°; C1-C2-C6-C7 -170°; N8-C9-N10-O11 180°; C9-C13-O14-H25 1°; hydrogen bond O14-H···O11 1.91 Å,13.8
4,C1-C2-C4-Br5 -61°; C1-C2-C6-C7 59°; N8-C9-N10-O11 -180°; C9-C13-O14-H25 0°; hydrogen bond O14-H···O11 1.91 Å,16.0

## COC1CCN(N(C)C)CC1

conformer,shape,energy above the lowest (kJ/mol)
1,C1-O2-C3-C4 -75°; C5-N6-N7-C8 -82°; O2 on C3 axial; N7 on N6 equatorial,0.0
2,C1-O2-C3-C4 -164°; C5-N6-N7-C8 158°; O2 on C3 axial; N7 on N6 equatorial,17.1
3,C1-O2-C3-C4 165°; C5-N6-N7-C8 -84°; O2 on C3 equatorial; N7 on N6 axial,19.7
4,C1-O2-C3-C4 70°; C5-N6-N7-C8 179°; O2 on C3 equatorial; N7 on N6 axial,20.1
5,C1-O2-C3-C4 -68°; C5-N6-N7-C8 82°,23.9